# Vibrations of CS(=O)(=O)[C@]12CCC[C@H]1CC2, C8H14O2S, computed (gas phase, harmonic)

Vibrational wavenumbers, cm⁻¹: 59, 78, 132, 195, 208, 234, 253, 305, 316, 378, 395, 426, 510, 547, 582, 595, 744, 769, 795, 841, 856, 891, 916, 948, 964, 969, 973, 989, 994, 1028, 1068, 1076, 1163, 1170, 1186, 1214, 1220, 1240, 1261, 1269, 1285, 1295, 1324, 1337, 1347, 1352, 1361, 1363, 1462, 1463, 1471, 1487, 1491, 1496, 1513, 3044, 3048, 3050, 3060, 3064, 3070, 3101, 3101, 3114, 3116, 3126, 3141, 3165, 3172
Zero-point energy: 134.6 kcal/mol
Entropy at 298.15 K (vibrations below 60 cm^-1 counted as 60): 422.9 J/(mol K)
Rotational constants (GHz): 1.666, 0.855, 0.773